Conformers, calculated (gas phase, atoms numbered as in the SMILES, hydrogens last, from a machine-learned potential, ±0.1 kcal/mol):

Nc1ccc(C=C=C[N+](=O)[O-])cc1:

conformer: shape, ΔE (kcal/mol)
- 1: H14-N1-C2-C3 25°; C4-C5-C6-C7 179°; C7-C8-N9-O10 -180°, 0.00
- 2: H14-N1-C2-C3 -158°; C4-C5-C6-C7 2°; C7-C8-N9-O10 -178°, 0.09

O=C(O)C=C=CC(F)F:

- 1: O1-C2-O3-H10 0°; O1-C2-C4-C5 -179°; C5-C6-C7-F8 -120°, 0.00
- 2: O1-C2-O3-H10 0°; O1-C2-C4-C5 -2°; C5-C6-C7-F8 118°, 0.51
- 3: O1-C2-O3-H10 -180°; O1-C2-C4-C5 -180°; C5-C6-C7-F8 124°, 3.58

O=C(O)C=C=CCc1ccccc1:

- 1: O1-C2-O3-H14 0°; O1-C2-C4-C5 179°; C5-C6-C7-C8 -113°; C6-C7-C8-C9 -130°, 0.00
- 2: O1-C2-O3-H14 0°; O1-C2-C4-C5 2°; C5-C6-C7-C8 4°; C6-C7-C8-C9 66°, 0.10
- 3: O1-C2-O3-H14 0°; O1-C2-C4-C5 -179°; C5-C6-C7-C8 -119°; C6-C7-C8-C9 73°, 0.71
- 4: O1-C2-O3-H14 -180°; O1-C2-C4-C5 -179°; C5-C6-C7-C8 -106°; C6-C7-C8-C9 80°, 2.48

O=C(O)C=C=Cc1ccc(C(F)(F)F)cc1:

- 1: O1-C2-O3-H17 0°; O1-C2-C4-C5 178°; C5-C6-C7-C8 -6°; C9-C10-C11-F12 -38°, 0.00
- 2: O1-C2-O3-H17 0°; O1-C2-C4-C5 180°; C5-C6-C7-C8 175°; C9-C10-C11-F12 -149°, 0.00
- 3: O1-C2-O3-H17 0°; O1-C2-C4-C5 1°; C5-C6-C7-C8 2°; C9-C10-C11-F12 -40°, 0.50
- 4: O1-C2-O3-H17 0°; O1-C2-C4-C5 0°; C5-C6-C7-C8 -177°; C9-C10-C11-F12 -33°, 0.50
- 5: O1-C2-O3-H17 0°; O1-C2-C4-C5 3°; C5-C6-C7-C8 10°; C9-C10-C11-F12 -36°, 0.52